Isomers (calculated, isolated molecules, 298.15 K)

**C15H20O (±0.011 eV)**

isomer,ΔH relative to the lowest isomer listed (eV)
Cc1ccc([C@H]2CCC=C[C@@H]2CCO)cc1,0.000
Cc1ccc([C@H]2CCC=C[C@H]2CCO)cc1,0.081

**C8H12O2 (±0.009 eV)**

isomer,ΔH relative to the lowest isomer listed (eV)
C=C[C@H]1C[C@@H](CC)OC1=O,0.000
C=C[C@H]1C[C@H](CC)OC1=O,0.031

**C19H33NOS (±0.014 eV)**

isomer,ΔH relative to the lowest isomer listed (eV)
C1C[C@H](CO[C@H]2CCCS2)C[C@H]2CCNC[C@@]23CCC[C@@H]3C1,0.000
C1C[C@H](CO[C@H]2CCCS2)C[C@@H]2CCNC[C@@]23CCC[C@@H]3C1,0.035
C1C[C@H](CO[C@H]2CCCS2)C[C@@H]2CCNC[C@]23CCC[C@H]3C1,0.062
C1C[C@H](CO[C@@H]2CCCS2)C[C@H]2CCNC[C@]23CCC[C@@H]3C1,0.153

**C17H27N3 (±0.013 eV)**

isomer,ΔH relative to the lowest isomer listed (eV)
C=C[C@H]1CCc2nnn([C@H](C)C3CCCCCC3)c2C1,0.000
C=C[C@H]1CCc2nnn([C@@H](C)C3CCCCCC3)c2C1,0.033

**C5H9BF3NO3 (±0.01 eV)**

isomer,ΔH relative to the lowest isomer listed (eV)
CO/C(CC(F)(F)F)=N/CB(O)O,0.000
CO/C(CC(F)(F)F)=N\CB(O)O,0.202

**C9H13N3O3 (±0.011 eV)**

isomer,ΔH relative to the lowest isomer listed (eV)
N#C[C@H]1CCC[C@@](C=O)([N+](=O)[O-])C[C@H]1N,0.000
N#C[C@H]1CCC[C@](C=O)([N+](=O)[O-])C[C@H]1N,0.023
N#C[C@H]1CCC[C@@](C=O)([N+](=O)[O-])C[C@@H]1N,0.029
N#C[C@H]1CCC[C@](C=O)([N+](=O)[O-])C[C@@H]1N,0.032

**C11H20N4O4Si (±0.013 eV)**

isomer,ΔH relative to the lowest isomer listed (eV)
C[Si](C)(COCC(N)=O)n1cc([C@H](O)[C@@H]2CCO2)nn1,0.000
C[Si](C)(COCC(N)=O)n1cc([C@H](O)[C@H]2CCO2)nn1,0.069

**C9H13NO (±0.02 eV)**

isomer,ΔH relative to the lowest isomer listed (eV)
CCc1cccc(OCN)c1,0.000
C=C[C@H]1CCN(C=C)C(=O)C1,0.494
CC(C)(C)/C=C/[C@H](C#N)C=O,0.834
NC[C@H]1CC[C@@H]1c1ccco1,1.241